Bond lengths and angles, calculated (isolated molecules, atoms numbered as in the SMILES, hydrogens last)

**C#CC[C@@H]1CCC=C1C(=O)OC**

bond: length (Å)
- C1#C2: 1.206
- C2-C3: 1.462
- C3-C4: 1.539
- C4-C5: 1.545
- C5-C6: 1.543
- C6-C7: 1.500
- C7=C8: 1.337
- C8-C9: 1.471
- C9=O10: 1.210
- C9-O11: 1.343
- O11-C12: 1.430
- C8-C4: 1.507
- C1-H13: 1.062
- C3-H14: 1.091
- C3-H15: 1.090
- C4-H16: 1.090
- C5-H17: 1.089
- C5-H18: 1.089
- C6-H19: 1.090
- C6-H20: 1.092
- C7-H21: 1.080
- C12-H22: 1.084
- C12-H23: 1.087
- C12-H24: 1.087

angle: value (degrees)
- C1-C2-C3: 178.9
- C2-C3-C4: 112.9
- C3-C4-C5: 113.6
- C3-C4-C8: 112.2
- C5-C4-C8: 102.6
- C4-C5-C6: 106.4
- C5-C6-C7: 103.4
- C6-C7-C8: 111.8
- C7-C8-C9: 126.3
- C7-C8-C4: 112.5
- C9-C8-C4: 121.1
- C8-C9-O10: 123.7
- C8-C9-O11: 113.1
- O10-C9-O11: 123.2

**O/N=C/[C@@]12CCO[C@@H]1N[C@@H]1C[C@H](OCc3ccnnc3)[C@H]12**

bond: length (Å)
- O1-N2: 1.388
- N2=C3: 1.274
- C3-C4: 1.494
- C4-C5: 1.541
- C5-C6: 1.522
- C6-O7: 1.425
- O7-C8: 1.399
- C8-N9: 1.488
- N9-C10: 1.450
- C10-C11: 1.548
- C11-C12: 1.578
- C12-O13: 1.405
- O13-C14: 1.412
- C14-C15: 1.510
- C15:C16: 1.376
- C16:C17: 1.396
- C17:N18: 1.327
- N18:N19: 1.336
- N19:C20: 1.328
- C12-C21: 1.530
- C8-C4: 1.599
- C21-C10: 1.503
- C21-C4: 1.521
- C20:C15: 1.399
- O1-H22: 0.972
- C3-H23: 1.090
- C5-H24: 1.090
- C5-H25: 1.089
- C6-H26: 1.086
- C6-H27: 1.093
- C8-H28: 1.093
- N9-H29: 1.012
- C10-H30: 1.100
- C11-H31: 1.089
- C11-H32: 1.087
- C12-H33: 1.090
- C14-H34: 1.090
- C14-H35: 1.096
- C16-H36: 1.082
- C17-H37: 1.081
- C20-H38: 1.079
- C21-H39: 1.095

angle: value (degrees)
- O1-N2-C3: 112.9
- N2-C3-C4: 118.8
- C3-C4-C5: 111.5
- C3-C4-C8: 113.4
- C3-C4-C21: 115.6
- C5-C4-C8: 101.4
- C5-C4-C21: 114.0
- C8-C4-C21: 99.5
- C4-C5-C6: 102.9
- C5-C6-O7: 103.7
- C6-O7-C8: 106.7
- O7-C8-N9: 112.6
- O7-C8-C4: 106.9
- N9-C8-C4: 107.2

**O/N=C/[C@@]12CCO[C@H]1N[C@@H]1C[C@H](OCc3ccnnc3)[C@@H]12**

bond: length (Å)
- O1-N2: 1.404
- N2=C3: 1.273
- C3-C4: 1.505
- C4-C5: 1.531
- C5-C6: 1.566
- C6-O7: 1.445
- O7-C8: 1.399
- C8-N9: 1.441
- N9-C10: 1.476
- C10-C11: 1.545
- C11-C12: 1.549
- C12-O13: 1.413
- O13-C14: 1.408
- C14-C15: 1.498
- C15:C16: 1.378
- C16:C17: 1.394
- C17:N18: 1.330
- N18:N19: 1.334
- N19:C20: 1.328
- C12-C21: 1.544
- C8-C4: 1.537
- C21-C10: 1.597
- C21-C4: 1.520
- C20:C15: 1.397
- O1-H22: 0.960
- C3-H23: 1.088
- C5-H24: 1.088
- C5-H25: 1.085
- C6-H26: 1.088
- C6-H27: 1.091
- C8-H28: 1.098
- N9-H29: 1.016
- C10-H30: 1.085
- C11-H31: 1.088
- C11-H32: 1.090
- C12-H33: 1.094
- C14-H34: 1.097
- C14-H35: 1.096
- C16-H36: 1.080
- C17-H37: 1.081
- C20-H38: 1.083
- C21-H39: 1.085

angle: value (degrees)
- O1-N2-C3: 110.4
- N2-C3-C4: 121.7
- C3-C4-C5: 107.4
- C3-C4-C8: 108.4
- C3-C4-C21: 109.4
- C5-C4-C8: 98.0
- C5-C4-C21: 130.9
- C8-C4-C21: 100.0
- C4-C5-C6: 100.9
- C5-C6-O7: 108.3
- C6-O7-C8: 103.2
- O7-C8-N9: 119.8
- O7-C8-C4: 105.0
- N9-C8-C4: 107.3

**C/C(=C/c1ccc(F)cc1)c1ccccc1**

bond: length (Å)
- C1-C2: 1.503
- C2=C3: 1.344
- C3-C4: 1.473
- C4:C5: 1.399
- C5:C6: 1.388
- C6:C7: 1.383
- C7-F8: 1.344
- C7:C9: 1.382
- C9:C10: 1.390
- C2-C11: 1.484
- C11:C12: 1.396
- C12:C13: 1.391
- C13:C14: 1.390
- C14:C15: 1.392
- C15:C16: 1.389
- C10:C4: 1.398
- C16:C11: 1.397
- C1-H17: 1.091
- C1-H18: 1.091
- C1-H19: 1.088
- C3-H20: 1.086
- C5-H21: 1.080
- C6-H22: 1.080
- C9-H23: 1.080
- C10-H24: 1.082
- C12-H25: 1.082
- C13-H26: 1.081
- C14-H27: 1.081
- C15-H28: 1.081
- C16-H29: 1.082

angle: value (degrees)
- C1-C2-C3: 120.7
- C1-C2-C11: 115.8
- C3-C2-C11: 123.5
- C2-C3-C4: 128.0
- C3-C4-C5: 122.7
- C3-C4-C10: 119.0
- C5-C4-C10: 118.2
- C4-C5-C6: 121.1
- C5-C6-C7: 118.7
- C6-C7-F8: 118.9
- C6-C7-C9: 122.1
- F8-C7-C9: 118.9
- C7-C9-C10: 118.3
- C9-C10-C4: 121.5

**C/C(=C\c1ccc(F)cc1)c1ccccc1**

bond: length (Å)
- C1-C2: 1.503
- C2=C3: 1.347
- C3-C4: 1.470
- C4:C5: 1.400
- C5:C6: 1.388
- C6:C7: 1.383
- C7-F8: 1.344
- C7:C9: 1.382
- C9:C10: 1.390
- C2-C11: 1.483
- C11:C12: 1.399
- C12:C13: 1.390
- C13:C14: 1.390
- C14:C15: 1.391
- C15:C16: 1.389
- C10:C4: 1.399
- C16:C11: 1.399
- C1-H17: 1.087
- C1-H18: 1.092
- C1-H19: 1.088
- C3-H20: 1.085
- C5-H21: 1.082
- C6-H22: 1.080
- C9-H23: 1.080
- C10-H24: 1.080
- C12-H25: 1.081
- C13-H26: 1.081
- C14-H27: 1.081
- C15-H28: 1.081
- C16-H29: 1.081

angle: value (degrees)
- C1-C2-C3: 124.0
- C1-C2-C11: 117.2
- C3-C2-C11: 118.8
- C2-C3-C4: 127.8
- C3-C4-C5: 119.0
- C3-C4-C10: 122.8
- C5-C4-C10: 118.1
- C4-C5-C6: 121.5
- C5-C6-C7: 118.4
- C6-C7-F8: 118.9
- C6-C7-C9: 122.1
- F8-C7-C9: 118.9
- C7-C9-C10: 118.6
- C9-C10-C4: 121.3

**CN(C)c1coc(CN)n1**

bond: length (Å)
- C1-N2: 1.446
- N2-C3: 1.454
- N2-C4: 1.384
- C4:C5: 1.358
- C5:O6: 1.382
- O6:C7: 1.344
- C7-C8: 1.497
- C8-N9: 1.449
- C7:N10: 1.292
- N10:C4: 1.392
- C1-H11: 1.087
- C1-H12: 1.099
- C1-H13: 1.089
- C3-H14: 1.088
- C3-H15: 1.098
- C3-H16: 1.085
- C5-H17: 1.071
- C8-H18: 1.091
- C8-H19: 1.090
- N9-H20: 1.012
- N9-H21: 1.012

angle: value (degrees)
- C1-N2-C3: 113.4
- C1-N2-C4: 113.3
- C3-N2-C4: 114.9
- N2-C4-C5: 130.0
- N2-C4-N10: 121.0
- C5-C4-N10: 108.9
- C4-C5-O6: 107.3
- C5-O6-C7: 104.4
- O6-C7-C8: 117.6
- O6-C7-N10: 114.8
- C8-C7-N10: 127.6
- C7-C8-N9: 114.7
- C7-N10-C4: 104.4